Computed positions (Å), a relaxed molecule. Atoms in the order of the SMILES, hydrogens last

atom  x (Å)  y (Å)  z (Å)
C1    0.49   2.06   -2.12
C2    0.12   2.27   -0.86
C3    -0.36  1.25   0.13
C4    0.57   1.24   1.35
N5    1.86   0.63   1.01
C6    -0.52  -0.14  -0.49
C7    -0.88  -1.24  0.48
Br8   -2.56  -0.81  1.42
C9    -1.08  -2.55  -0.20
C10   -0.38  -3.64  0.11
H11   0.82   2.88   -2.74
H12   0.47   1.08   -2.58
H13   0.17   3.29   -0.47
H14   -1.33  1.58   0.49
H15   0.12   0.65   2.15
H16   0.66   2.27   1.72
H17   2.48   0.65   1.80
H18   2.31   1.17   0.27
H19   -1.27  -0.09  -1.28
H20   0.42   -0.45  -0.95
H21   -0.14  -1.33  1.27
H22   -1.82  -2.58  -0.99
H23   0.36   -3.63  0.90
H24   -0.52  -4.57  -0.42

Bonds of each atom but hydrogen, with their lengths:
C1: C2 1.33, H11 1.08, H12 1.08
C2: C1 1.33, C3 1.50, H13 1.09
C3: C2 1.50, C4 1.53, C6 1.53, H14 1.09
C4: C3 1.53, N5 1.47, H15 1.09, H16 1.10
N5: C4 1.47, H17 1.00, H18 1.02
C6: C3 1.53, C7 1.51, H19 1.09, H20 1.09
C7: C6 1.51, Br8 1.97, C9 1.49, H21 1.09
Br8: C7 1.97
C9: C7 1.49, C10 1.33, H22 1.08
C10: C9 1.33, H23 1.08, H24 1.08

Double bonds: C1=C2, C9=C10

C3 [C@H]: H14, C4, C6 anticlockwise seen from C2
C7 [C@@H]: H21, Br8, C9 clockwise seen from C6

SMILES: C=C[C@H](CN)C[C@@H](Br)C=C